Bond dissociation enthalpies, computed (gas phase, 298.15 K, machine-learned potential, ±0.02 eV)

**C1OCC2SCC2O1**

{"bond": "C-H", "radicals_formed": "[CH]1OCC2SCC2O1 + hydrogen atom, [H]", "bond_dissociation_enthalpy_ev": 4.153}
{"bond": "C-H", "radicals_formed": "[CH]1OCOC2CSC12 + hydrogen atom, [H]", "bond_dissociation_enthalpy_ev": 4.049}
{"bond": "C-H", "radicals_formed": "C1OC[C]2SCC2O1 + hydrogen atom, [H]", "bond_dissociation_enthalpy_ev": 4.108}
{"bond": "C-H", "radicals_formed": "[CH]1SC2COCOC12 + hydrogen atom, [H]", "bond_dissociation_enthalpy_ev": 4.084}
{"bond": "C-H", "radicals_formed": "C1OCC2SC[C]2O1 + hydrogen atom, [H]", "bond_dissociation_enthalpy_ev": 4.214}

**CCBCOc1ccccc1**

{"bond": "C-C", "radicals_formed": "methyl radical, [CH3] + [CH2]BCOc1ccccc1", "bond_dissociation_enthalpy_ev": 3.504}
{"bond": "C-B", "radicals_formed": "ethyl radical, [CH2]C + [BH]COc1ccccc1", "bond_dissociation_enthalpy_ev": 4.484}
{"bond": "C-B", "radicals_formed": "[BH]CC + [CH2]Oc1ccccc1", "bond_dissociation_enthalpy_ev": 4.312}
{"bond": "C-O", "radicals_formed": "[CH2]BCC + phenoxy radical, [O]c1ccccc1", "bond_dissociation_enthalpy_ev": 2.522}
{"bond": "C-O", "radicals_formed": "CCBC[O] + phenyl radical, [c]1ccccc1", "bond_dissociation_enthalpy_ev": 4.241}
{"bond": "C-H", "radicals_formed": "[CH2]CBCOc1ccccc1 + hydrogen atom, [H]", "bond_dissociation_enthalpy_ev": 4.345}
{"bond": "C-H", "radicals_formed": "C[CH]BCOc1ccccc1 + hydrogen atom, [H]", "bond_dissociation_enthalpy_ev": 3.851}
{"bond": "B-H", "radicals_formed": "CC[B]COc1ccccc1 + hydrogen atom, [H]", "bond_dissociation_enthalpy_ev": 4.534}
{"bond": "C-H", "radicals_formed": "CCB[CH]Oc1ccccc1 + hydrogen atom, [H]", "bond_dissociation_enthalpy_ev": 3.570}
{"bond": "C-H", "radicals_formed": "CCBCOc1[c]cccc1 + hydrogen atom, [H]", "bond_dissociation_enthalpy_ev": 4.876}
{"bond": "C-H", "radicals_formed": "CCBCOc1c[c]ccc1 + hydrogen atom, [H]", "bond_dissociation_enthalpy_ev": 4.871}
{"bond": "C-H", "radicals_formed": "CCBCOc1cc[c]cc1 + hydrogen atom, [H]", "bond_dissociation_enthalpy_ev": 4.929}